Computed conformers (gas phase, atoms numbered as in the SMILES, hydrogens last, from a machine-learned potential, ±0.1 kcal/mol):

O=C[C@@]1(Cl)CC[C@H](Br)SC[C@H]1C#Cc1ccc2cc(Br)ccc2c1

conformer  shape               relative energy (kcal/mol)
1          O1-C2-C3-Cl4 -154°  0.00
2          O1-C2-C3-Cl4 -116°  0.12
3          O1-C2-C3-Cl4 -87°   0.23
4          O1-C2-C3-Cl4 145°   1.10
5          O1-C2-C3-Cl4 -97°   1.12

CS/C=C/C=C/C=C/[N+](=O)[O-]

conformer  shape                                                                     relative energy (kcal/mol)
1          C1-S2-C3-C4 179°; C3-C4-C5-C6 180°; C5-C6-C7-C8 180°; C7-C8-N9-O10 -180°  0.00
2          C1-S2-C3-C4 -156°; C3-C4-C5-C6 24°; C5-C6-C7-C8 -180°; C7-C8-N9-O10 180°  3.08
3          C1-S2-C3-C4 173°; C3-C4-C5-C6 -178°; C5-C6-C7-C8 23°; C7-C8-N9-O10 1°     3.33

CS/C=C/C=C\C=C/[N+](=O)[O-]

conformer  shape                                                                    relative energy (kcal/mol)
1          C1-S2-C3-C4 -161°; C3-C4-C5-C6 -180°; C5-C6-C7-C8 179°; C7-C8-N9-O10 3°  0.00
2          C1-S2-C3-C4 2°; C3-C4-C5-C6 38°; C5-C6-C7-C8 -169°; C7-C8-N9-O10 -175°   1.23
3          C1-S2-C3-C4 3°; C3-C4-C5-C6 174°; C5-C6-C7-C8 -42°; C7-C8-N9-O10 147°    2.01
4          C1-S2-C3-C4 -154°; C3-C4-C5-C6 37°; C5-C6-C7-C8 -168°; C7-C8-N9-O10 5°   2.49

CS/C=C/C=C\C=C\[N+](=O)[O-]

conformer  shape                                                                       relative energy (kcal/mol)
1          C1-S2-C3-C4 -168°; C3-C4-C5-C6 179°; C5-C6-C7-C8 -180°; C7-C8-N9-O10 180°   0.00
2          C1-S2-C3-C4 179°; C3-C4-C5-C6 -180°; C5-C6-C7-C8 -180°; C7-C8-N9-O10 -180°  0.00
3          C1-S2-C3-C4 170°; C3-C4-C5-C6 37°; C5-C6-C7-C8 -168°; C7-C8-N9-O10 -2°      2.96
4          C1-S2-C3-C4 179°; C3-C4-C5-C6 -177°; C5-C6-C7-C8 34°; C7-C8-N9-O10 -178°    3.44
5          C1-S2-C3-C4 160°; C3-C4-C5-C6 177°; C5-C6-C7-C8 -36°; C7-C8-N9-O10 -2°      3.47

C#CC(=O)/C=C/[C@@H](O)P(C)C

conformer  shape                                                                     relative energy (kcal/mol)
1          C2-C3-C5-C6 0°; C5-C6-C7-O8 -12°; C6-C7-O8-H16 172°; C6-C7-P9-C10 -47°    0.00
2          C2-C3-C5-C6 -1°; C5-C6-C7-O8 -8°; C6-C7-O8-H16 -175°; C6-C7-P9-C10 -173°  0.05
3          C2-C3-C5-C6 -1°; C5-C6-C7-O8 144°; C6-C7-O8-H16 167°; C6-C7-P9-C10 65°    0.18
4          C2-C3-C5-C6 -178°; C5-C6-C7-O8 -10°; C6-C7-O8-H16 170°; C6-C7-P9-C10 60°  0.87
5          C2-C3-C5-C6 177°; C5-C6-C7-O8 -12°; C6-C7-O8-H16 -60°; C6-C7-P9-C10 -75°  0.91

C#CC(=O)/C=C\[C@@H](O)P(C)C

conformer  shape                                                                                                     relative energy (kcal/mol)
1          C2-C3-C5-C6 173°; C5-C6-C7-O8 -26°; C6-C7-O8-H16 44°; C6-C7-P9-C10 -81°; hydrogen bond O8-H···O4 1.74 Å   0.00
2          C2-C3-C5-C6 -167°; C5-C6-C7-O8 147°; C6-C7-O8-H16 172°; C6-C7-P9-C10 60°                                  1.16
3          C2-C3-C5-C6 -179°; C5-C6-C7-O8 -38°; C6-C7-O8-H16 55°; C6-C7-P9-C10 63°; hydrogen bond O8-H···O4 1.77 Å   1.61
4          C2-C3-C5-C6 165°; C5-C6-C7-O8 66°; C6-C7-O8-H16 -72°; C6-C7-P9-C10 -178°; hydrogen bond O8-H···O4 1.93 Å  1.91
5          C2-C3-C5-C6 176°; C5-C6-C7-O8 -31°; C6-C7-O8-H16 47°; C6-C7-P9-C10 -56°; hydrogen bond O8-H···O4 1.76 Å   2.01